Calculated enthalpies of isomers of C14H17FO3 (gas phase, 298.15 K, from a machine-learned potential, ±1.2 kJ/mol)

isomer: ΔH relative to the lowest isomer listed (kJ/mol)
Oc1cccc(F)c1O[C@H]1CC[C@H]2CC[C@H]2OC1: 0
Oc1cccc(F)c1O[C@H]1CC[C@@H]2CC[C@H]2OC1: 28
Oc1cccc(F)c1O[C@H]1CC[C@@H]2CC[C@@H]2OC1: 13
Oc1cccc(F)c1O[C@H]1CC[C@H]2CC[C@@H]2OC1: 14